A relaxed molecule: computed positions (Å); atoms in the order of the SMILES, hydrogens last

CP(C)(=O)C/C=C/CCc1ccccc1

Bonds of each atom but hydrogen, with their lengths:
C1: P2 1.801, H16 1.088, H17 1.089, H18 1.090
P2: C1 1.801, C3 1.803, O4 1.478, C5 1.819
C3: P2 1.803, H19 1.088, H20 1.090, H21 1.090
O4: P2 1.478
C5: P2 1.819, C6 1.498, H22 1.092, H23 1.092
C6: C5 1.498, C7 1.333, H24 1.085
C7: C6 1.333, C8 1.495, H25 1.087
C8: C7 1.495, C9 1.539, H26 1.092, H27 1.092
C9: C8 1.539, C10 1.504, H28 1.092, H29 1.092
C10: C9 1.504, C11 1.394, C15 1.396
C11: C10 1.394, C12 1.391, H30 1.082
C12: C11 1.391, C13 1.392, H31 1.081
C13: C12 1.392, C14 1.391, H32 1.081
C14: C13 1.391, C15 1.390, H33 1.082
C15: C10 1.396, C14 1.390, H34 1.083

Angles: C1–P2–C3 105°, C1–P2–O4 114°, C1–P2–C5 105°, C3–P2–O4 113°, C3–P2–C5 104°, O4–P2–C5 114°, P2–C5–C6 112°, C5–C6–C7 124°, C6–C7–C8 125°, C7–C8–C9 112°, C8–C9–C10 113°, C9–C10–C11 121°, C9–C10–C15 120°, C11–C10–C15 119°, C10–C11–C12 121°, C11–C12–C13 120°, C12–C13–C14 120°, C13–C14–C15 120°, C10–C15–C14 121°

C6=C7 E: C5 and C8 on opposite sides

34
CP(C)(=O)C/C=C/CCc1ccccc1
C -1.083 0.251 2.247
P -2.284 0.160 0.908
C -3.881 0.465 1.688
O -2.237 -1.099 0.135
C -1.989 1.650 -0.093
C -0.589 1.701 -0.623
C -0.231 1.256 -1.827
C 1.174 1.228 -2.337
C 1.714 -0.205 -2.490
C 1.922 -0.887 -1.166
C 0.892 -1.600 -0.554
C 1.082 -2.193 0.690
C 2.306 -2.076 1.343
C 3.338 -1.362 0.743
C 3.144 -0.772 -0.501
H -0.084 0.124 1.835
H -1.273 -0.562 2.946
H -1.149 1.203 2.773
H -4.120 -0.374 2.338
H -4.643 0.531 0.912
H -3.874 1.386 2.270
H -2.219 2.529 0.512
H -2.712 1.602 -0.910
H 0.176 2.087 0.043
H -0.995 0.843 -2.480
H 1.218 1.720 -3.311
H 1.824 1.786 -1.659
H 2.662 -0.167 -3.031
H 1.018 -0.786 -3.099
H -0.077 -1.681 -1.029
H 0.266 -2.735 1.146
H 2.456 -2.539 2.308
H 4.295 -1.268 1.240
H 3.952 -0.221 -0.967